## Geometry and vibrations (calculated, gas phase, Å, at the energy minimum)

### CO[C@@]1(Cl)CC[C@@H]2[C@@H](CCC[C@H]2C(N)=O)C1, C12H20ClNO2

Harmonic vibrations (cm^-1): 37, 55, 92, 98, 125, 149, 184, 200, 215, 235, 237, 276, 286, 326, 342, 358, 386, 404, 422, 452, 476, 485, 541, 565, 581, 621, 632, 652, 756, 796, 825, 847, 858, 892, 899, 934, 958, 966, 1001, 1024, 1032, 1048, 1071, 1086, 1098, 1102, 1123, 1146, 1161, 1174, 1182, 1189, 1216, 1223, 1248, 1268, 1268, 1289, 1294, 1315, 1326, 1346, 1360, 1372, 1377, 1380, 1388, 1394, 1406, 1413, 1431, 1475, 1479, 1489, 1492, 1497, 1499, 1507, 1510, 1518, 1625, 1763, 3017, 3022, 3027, 3029, 3032, 3034, 3040, 3044, 3050, 3053, 3070, 3076, 3086, 3091, 3101, 3103, 3109, 3155, 3602, 3744
Zero-point energy: 8.571 eV
Entropy at 298.15 K (vibrations below 60 cm^-1 counted as 60): 521.3 J/(mol K)
Rotational constants (GHz): 0.743, 0.329, 0.283

36
CO[C@@]1(Cl)CC[C@@H]2[C@@H](CCC[C@H]2C(N)=O)C1
C 0.619 4.157 0.140
O 0.893 2.928 0.795
C -0.113 1.977 0.776
Cl -1.524 2.585 1.799
C -0.656 1.677 -0.614
C -1.591 0.472 -0.628
C -0.968 -0.773 0.004
C -0.493 -0.458 1.429
C 0.143 -1.685 2.083
C 1.250 -2.296 1.232
C 0.738 -2.622 -0.165
C 0.159 -1.377 -0.847
C -0.384 -1.770 -2.208
N 0.275 -1.252 -3.281
O -1.352 -2.495 -2.336
C 0.452 0.741 1.451
H 0.576 4.033 -0.942
H -0.316 4.587 0.498
H 1.442 4.818 0.392
H -1.170 2.551 -1.012
H 0.217 1.493 -1.248
H -1.896 0.264 -1.655
H -2.498 0.726 -0.076
H -1.741 -1.543 0.062
H -1.377 -0.184 2.010
H -0.635 -2.438 2.234
H 0.524 -1.419 3.072
H 2.097 -1.609 1.161
H 1.627 -3.202 1.708
H -0.055 -3.371 -0.108
H 1.536 -3.045 -0.779
H 0.964 -0.647 -0.980
H 1.141 -0.762 -3.171
H 0.013 -1.576 -4.195
H 1.382 0.516 0.923
H 0.721 1.001 2.475

### CO[C@@]1(Cl)CC[C@H]2[C@@H](CCC[C@@H]2C(N)=O)C1, C12H20ClNO2

Harmonic vibrations (cm^-1): 33, 54, 77, 108, 130, 136, 163, 189, 193, 224, 235, 284, 289, 312, 330, 342, 364, 376, 411, 439, 476, 503, 515, 543, 586, 601, 617, 640, 755, 792, 848, 854, 862, 876, 918, 942, 952, 986, 1013, 1030, 1039, 1064, 1084, 1092, 1104, 1123, 1143, 1149, 1161, 1180, 1182, 1192, 1216, 1223, 1240, 1265, 1271, 1298, 1301, 1313, 1324, 1339, 1362, 1365, 1372, 1383, 1389, 1397, 1405, 1409, 1431, 1474, 1475, 1487, 1490, 1494, 1495, 1505, 1510, 1518, 1625, 1759, 2998, 3002, 3011, 3017, 3021, 3027, 3032, 3033, 3035, 3036, 3068, 3076, 3084, 3085, 3098, 3103, 3110, 3156, 3608, 3752
Zero-point energy: 8.555 eV
Entropy at 298.15 K (vibrations below 60 cm^-1 counted as 60): 527.6 J/(mol K)
Rotational constants (GHz): 0.805, 0.293, 0.255

36
CO[C@@]1(Cl)CC[C@H]2[C@@H](CCC[C@@H]2C(N)=O)C1
C 2.805 -1.125 3.533
O 2.845 -0.774 2.158
C 1.665 -0.906 1.450
Cl 1.258 -2.704 1.304
C 0.469 -0.223 2.097
C -0.752 -0.198 1.185
C -0.429 0.408 -0.177
C 0.713 -0.358 -0.847
C 1.052 0.240 -2.208
C -0.171 0.276 -3.115
C -1.314 1.038 -2.457
C -1.660 0.447 -1.086
C -2.750 1.290 -0.452
N -3.975 0.707 -0.365
O -2.544 2.422 -0.055
C 1.938 -0.378 0.056
H 3.836 -1.117 3.872
H 2.230 -0.404 4.114
H 2.386 -2.123 3.665
H 0.226 -0.707 3.042
H 0.785 0.802 2.314
H -1.543 0.374 1.671
H -1.122 -1.218 1.048
H -0.110 1.447 -0.028
H 0.381 -1.392 -1.000
H 1.427 1.259 -2.064
H 1.857 -0.333 -2.673
H -0.491 -0.749 -3.329
H 0.079 0.735 -4.072
H -2.198 1.031 -3.098
H -1.031 2.083 -2.310
H -2.021 -0.580 -1.223
H -4.741 1.255 -0.018
H -4.149 -0.206 -0.734
H 2.744 -0.964 -0.385
H 2.307 0.644 0.187

### C[C@@H](C=O)C(N)=O, C4H7NO2

Harmonic vibrations (cm^-1): 58, 85, 198, 240, 287, 322, 421, 478, 524, 602, 620, 722, 759, 923, 956, 1069, 1109, 1158, 1166, 1259, 1314, 1361, 1421, 1427, 1496, 1504, 1633, 1763, 1775, 2947, 3044, 3053, 3128, 3156, 3563, 3704
Zero-point energy: 3.053 eV
Entropy at 298.15 K (vibrations below 60 cm^-1 counted as 60): 361.8 J/(mol K)
Rotational constants (GHz): 3.453, 2.601, 1.590

14
C[C@@H](C=O)C(N)=O
C -0.070 -0.972 -1.443
C -0.271 -0.385 -0.059
C 0.732 -0.938 0.932
O 0.747 -0.662 2.109
C -0.240 1.150 -0.092
N -0.412 1.746 1.114
O -0.123 1.758 -1.134
H -0.121 -2.059 -1.405
H 0.899 -0.680 -1.845
H -0.830 -0.608 -2.128
H -1.254 -0.656 0.338
H 1.477 -1.637 0.515
H -0.278 2.740 1.149
H -0.257 1.204 1.949

### FC(F)(F)O[C@@H](Cl)COc1ccccc1, C9H8ClF3O2

Harmonic vibrations (cm^-1): 25, 29, 36, 56, 105, 139, 172, 222, 236, 251, 320, 417, 424, 445, 483, 500, 512, 589, 614, 622, 634, 700, 703, 764, 793, 831, 861, 874, 901, 979, 999, 1005, 1015, 1046, 1097, 1108, 1120, 1157, 1172, 1197, 1216, 1245, 1261, 1284, 1294, 1322, 1331, 1361, 1405, 1444, 1493, 1508, 1536, 1640, 1654, 3035, 3092, 3134, 3187, 3194, 3207, 3214, 3219
Zero-point energy: 4.428 eV
Entropy at 298.15 K (vibrations below 60 cm^-1 counted as 60): 492.5 J/(mol K)
Rotational constants (GHz): 1.006, 0.250, 0.212

23
FC(F)(F)O[C@@H](Cl)COc1ccccc1
F 2.212 -0.058 3.126
C 1.588 1.086 3.410
F 1.119 0.974 4.650
F 2.465 2.066 3.371
O 0.617 1.367 2.513
C -0.451 0.453 2.456
Cl -1.813 1.025 3.450
C -0.913 0.368 1.023
O 0.126 -0.260 0.312
C -0.058 -0.433 -1.031
C -1.196 -0.025 -1.719
C -1.280 -0.259 -3.092
C -0.250 -0.891 -3.770
C 0.885 -1.292 -3.067
C 0.985 -1.066 -1.704
H -0.153 -0.520 2.837
H -1.834 -0.216 0.979
H -1.104 1.378 0.652
H -2.012 0.468 -1.214
H -2.165 0.059 -3.624
H -0.324 -1.069 -4.832
H 1.697 -1.785 -3.583
H 1.856 -1.370 -1.143

### ClCBBr, CH3BBrCl

Harmonic vibrations (cm^-1): 40, 185, 239, 512, 715, 751, 889, 985, 1075, 1149, 1274, 1420, 2706, 3061, 3111
Zero-point energy: 1.123 eV
Entropy at 298.15 K (vibrations below 60 cm^-1 counted as 60): 324.9 J/(mol K)
Rotational constants (GHz): 34.170, 0.941, 0.921

7
ClCBBr
Cl 1.253 -1.495 0.932
C 0.127 -0.647 -0.164
B -0.137 0.834 0.247
Br -1.325 1.841 -0.843
H -0.806 -1.212 -0.182
H 0.543 -0.696 -1.170
H 0.345 1.375 1.180

### FC(F)ONc1cccnc1, C6H6F2N2O

Harmonic vibrations (cm^-1): 38, 42, 66, 184, 230, 280, 346, 412, 487, 527, 548, 610, 651, 695, 720, 802, 826, 910, 929, 956, 998, 1033, 1055, 1066, 1116, 1138, 1175, 1193, 1213, 1256, 1306, 1364, 1387, 1408, 1441, 1498, 1522, 1634, 1641, 3144, 3151, 3186, 3207, 3224, 3511
Zero-point energy: 3.355 eV
Entropy at 298.15 K (vibrations below 60 cm^-1 counted as 60): 406.8 J/(mol K)
Rotational constants (GHz): 3.359, 0.521, 0.458

17
FC(F)ONc1cccnc1
F -0.633 -2.697 2.754
C 0.200 -2.451 1.722
F 0.570 -3.625 1.210
O -0.466 -1.792 0.716
N -0.608 -0.433 1.121
C -0.307 0.430 0.041
C 0.603 0.101 -0.953
C 0.889 1.062 -1.913
C 0.267 2.301 -1.844
N -0.615 2.621 -0.892
C -0.892 1.697 0.024
H 1.055 -1.891 2.090
H -1.577 -0.336 1.399
H 1.058 -0.877 -0.979
H 1.589 0.851 -2.708
H 0.475 3.067 -2.578
H -1.608 1.973 0.790